Vibrations (computed, isolated molecules, harmonic):

**C1CC[C@H]2NCCCSC[C@@H]2NC1, C10H20N2S**

Frequencies (harmonic, cm-1): 50, 90, 135, 150, 187, 218, 255, 261, 286, 308, 351, 377, 389, 426, 460, 480, 523, 546, 629, 642, 700, 716, 727, 794, 810, 816, 852, 881, 896, 905, 946, 955, 1006, 1008, 1036, 1049, 1085, 1089, 1107, 1122, 1158, 1172, 1177, 1198, 1216, 1225, 1248, 1251, 1267, 1285, 1294, 1308, 1313, 1332, 1349, 1368, 1375, 1382, 1391, 1394, 1401, 1404, 1420, 1433, 1454, 1479, 1488, 1492, 1497, 1500, 1501, 1506, 1513, 2945, 3009, 3014, 3019, 3023, 3026, 3036, 3049, 3054, 3055, 3059, 3067, 3073, 3074, 3076, 3084, 3104, 3136, 3521, 3524
Zero-point energy: 8.183 eV
Entropy at 298.15 K (vibrations below 60 cm^-1 counted as 60): 454.6 J/(mol K)
Rotational constants (GHz): 1.180, 0.523, 0.400

**O=C(O)CC(=O)Nc1ccccc1, C9H9NO3**

Frequencies (harmonic, cm-1): 25, 39, 66, 76, 114, 217, 257, 310, 349, 411, 414, 483, 517, 548, 605, 624, 653, 690, 702, 731, 741, 768, 851, 871, 924, 925, 965, 984, 987, 1006, 1017, 1052, 1110, 1168, 1173, 1200, 1224, 1257, 1287, 1302, 1348, 1358, 1416, 1455, 1482, 1536, 1603, 1654, 1655, 1751, 1799, 3060, 3152, 3171, 3187, 3196, 3210, 3254, 3528, 3760
Zero-point energy: 4.663 eV
Entropy at 298.15 K (vibrations below 60 cm^-1 counted as 60): 449.3 J/(mol K)
Rotational constants (GHz): 1.963, 0.404, 0.340

**O=C(CO)C(=O)CCCO, C6H10O4**

Frequencies (harmonic, cm-1): 36, 58, 93, 121, 158, 192, 208, 279, 316, 335, 368, 377, 434, 486, 532, 579, 715, 816, 845, 889, 923, 969, 1006, 1043, 1102, 1105, 1140, 1185, 1214, 1244, 1270, 1291, 1309, 1335, 1380, 1388, 1457, 1458, 1480, 1486, 1487, 1526, 1758, 1769, 3020, 3028, 3051, 3069, 3070, 3086, 3106, 3131, 3743, 3842
Zero-point energy: 4.421 eV
Entropy at 298.15 K (vibrations below 60 cm^-1 counted as 60): 433.3 J/(mol K)
Rotational constants (GHz): 1.962, 0.985, 0.840

**CP(C)c1nsc([C@H](O)/C=N\O)n1, C6H10N3O2PS**

Frequencies (harmonic, cm-1): 28, 36, 92, 100, 113, 146, 178, 194, 201, 204, 244, 279, 311, 352, 358, 400, 407, 429, 462, 525, 568, 673, 690, 707, 727, 738, 811, 823, 834, 892, 899, 914, 925, 955, 975, 1085, 1106, 1182, 1252, 1283, 1290, 1318, 1333, 1338, 1381, 1409, 1440, 1463, 1464, 1475, 1479, 1505, 1708, 3035, 3036, 3040, 3124, 3129, 3140, 3143, 3207, 3715, 3841
Zero-point energy: 4.594 eV
Entropy at 298.15 K (vibrations below 60 cm^-1 counted as 60): 501.0 J/(mol K)
Rotational constants (GHz): 1.318, 0.353, 0.300